## Calculated conformers of CO[C@@H]1CCCC[C@@H](CCO)N1 (gas phase, atoms numbered as in the SMILES, hydrogens last, from a machine-learned potential, ±0.1 kcal/mol)

conformer  shape                                                                                                             ΔE (kcal/mol)
1          C1-O2-C3-C4 -165°; C7-C8-C9-C10 -168°; C8-C9-C10-O11 -69°; C9-C10-O11-H30 -69°; hydrogen bond N12-H···O11 2.09 Å  0.00
2          C1-O2-C3-C4 -76°; C7-C8-C9-C10 -160°; C8-C9-C10-O11 72°; C9-C10-O11-H30 -160°                                     2.16
3          C1-O2-C3-C4 -79°; C7-C8-C9-C10 -55°; C8-C9-C10-O11 -55°; C9-C10-O11-H30 -57°                                      2.20
4          C1-O2-C3-C4 -65°; C7-C8-C9-C10 59°; C8-C9-C10-O11 179°; C9-C10-O11-H30 -178°                                      2.63
5          C1-O2-C3-C4 -78°; C7-C8-C9-C10 -57°; C8-C9-C10-O11 -172°; C9-C10-O11-H30 -62°                                     2.72